**Computed conformers of O=C(O)CC(=O)C[C@H](O)[SiH3] (isolated molecules, atoms numbered as in the SMILES, hydrogens last, ±0.4 kJ/mol)**

| conformer | shape | ΔE (kJ/mol) |
| --- | --- | --- |
| 1 | O1-C2-O3-H11 0°; O1-C2-C4-C5 -10°; C2-C4-C5-O6 -106°; C4-C5-C7-C8 -175°; C5-C7-C8-O9 -62°; hydrogen bond O9-H···O6 2.12 Å | 0.00 |
| 2 | O1-C2-O3-H11 0°; O1-C2-C4-C5 6°; C2-C4-C5-O6 104°; C4-C5-C7-C8 163°; C5-C7-C8-O9 62°; hydrogen bond O9-H···O6 2.07 Å | 4.85 |
| 3 | O1-C2-O3-H11 -3°; O1-C2-C4-C5 101°; C2-C4-C5-O6 -8°; C4-C5-C7-C8 169°; C5-C7-C8-O9 63°; hydrogen bond O9-H···O6 2.15 Å | 8.72 |
| 4 | O1-C2-O3-H11 1°; O1-C2-C4-C5 5°; C2-C4-C5-O6 -124°; C4-C5-C7-C8 161°; C5-C7-C8-O9 63°; hydrogen bond O9-H···O6 2.09 Å | 8.80 |